Effects of one substituent (calculated, isolated molecules, 298.15 K, ±0.5 kcal/mol)

Bond dissociation enthalpy:

| substituent | molecule | product | bond dissociation enthalpy (kcal/mol) |
| --- | --- | --- | --- |
| trifluoromethyl | COC(O)(CS)C(F)(F)F | [CH2]OC(O)(CS)C(F)(F)F + [H] | 98.0 |
| H | COC(O)CS | [CH2]OC(O)CS + [H] | 97.2 |
| hydroxymethyl | COC(O)(CO)CS | [CH2]OC(O)(CO)CS + [H] | 99.3 |
| trifluoromethoxy | COC(O)(CS)OC(F)(F)F | [CH2]OC(O)(CS)OC(F)(F)F + [H] | 100.1 |
| acetamido | COC(O)(CS)NC(C)=O | [CH2]OC(O)(CS)NC(C)=O + [H] | 98.9 |
| carboxymethyl | COC(O)(CS)CC(=O)O | [CH2]OC(O)(CS)CC(=O)O + [H] | 96.7 |

| substituent | molecule | product | bond dissociation enthalpy (kcal/mol) |
| --- | --- | --- | --- |
| hydroxy | CC(C)(C)CNC(=O)OCO | CC(C)(C)[CH]NC(=O)OCO + [H] | 95.4 |
| fluoro | CC(C)(C)CNC(=O)OCF | CC(C)(C)[CH]NC(=O)OCF + [H] | 97.1 |
| bromo | CC(C)(C)CNC(=O)OCBr | CC(C)(C)[CH]NC(=O)OCBr + [H] | 97.8 |
| formyl | CC(C)(C)CNC(=O)OCC=O | CC(C)(C)[CH]NC(=O)OCC=O + [H] | 96.0 |
| carbamoyl | CC(C)(C)CNC(=O)OCC(N)=O | CC(C)(C)[CH]NC(=O)OCC(N)=O + [H] | 96.5 |
| cyano | CC(C)(C)CNC(=O)OCC#N | CC(C)(C)[CH]NC(=O)OCC#N + [H] | 95.8 |
| acetyl | CC(=O)COC(=O)NCC(C)(C)C | CC(=O)COC(=O)N[CH]C(C)(C)C + [H] | 96.1 |
| carboxy | CC(C)(C)CNC(=O)OCC(=O)O | CC(C)(C)[CH]NC(=O)OCC(=O)O + [H] | 96.1 |
| vinyl | C=CCOC(=O)NCC(C)(C)C | C=CCOC(=O)N[CH]C(C)(C)C + [H] | 95.4 |
| hydroxymethyl | CC(C)(C)CNC(=O)OCCO | CC(C)(C)[CH]NC(=O)OCCO + [H] | 98.0 |
| amino | CC(C)(C)CNC(=O)OCN | CC(C)(C)[CH]NC(=O)OCN + [H] | 95.2 |
| acetoxy | CC(=O)OCOC(=O)NCC(C)(C)C | CC(=O)OCOC(=O)N[CH]C(C)(C)C + [H] | 96.5 |
| methoxycarbonyl | COC(=O)COC(=O)NCC(C)(C)C | COC(=O)COC(=O)N[CH]C(C)(C)C + [H] | 96.0 |
| trifluoromethyl | CC(C)(C)CNC(=O)OCC(F)(F)F | CC(C)(C)[CH]NC(=O)OCC(F)(F)F + [H] | 95.9 |
| methyl | CCOC(=O)NCC(C)(C)C | CCOC(=O)N[CH]C(C)(C)C + [H] | 96.2 |
| dimethylamino | CN(C)COC(=O)NCC(C)(C)C | CN(C)COC(=O)N[CH]C(C)(C)C + [H] | 96.6 |
| ethyl | CCCOC(=O)NCC(C)(C)C | CCCOC(=O)N[CH]C(C)(C)C + [H] | 95.2 |
| methylthio | CSCOC(=O)NCC(C)(C)C | CSCOC(=O)N[CH]C(C)(C)C + [H] | 96.6 |
| benzyl | CC(C)(C)CNC(=O)OCCc1ccccc1 | CC(C)(C)[CH]NC(=O)OCCc1ccccc1 + [H] | 95.3 |
| H | COC(=O)NCC(C)(C)C | COC(=O)N[CH]C(C)(C)C + [H] | 95.1 |

Deprotonation enthalpy:

| substituent | molecule | product | deprotonation enthalpy (kcal/mol) |
| --- | --- | --- | --- |
| vinyl | C=CC(CC(=O)OC)OC(C)=O | C=CC(CC(=O)OC)OC([CH2-])=O | 366.7 |
| H | COC(=O)CCOC(C)=O | [CH2-]C(=O)OCCC(=O)OC | 368.5 |
| 2-oxopropyl | COC(=O)CC(CC(C)=O)OC(C)=O | [CH2-]C(=O)OC(CC(C)=O)CC(=O)OC | 362.7 |
| isopropenyl | C=C(C)C(CC(=O)OC)OC(C)=O | C=C(C)C(CC(=O)OC)OC([CH2-])=O | 366.0 |
| cyanomethyl | COC(=O)CC(CC#N)OC(C)=O | [CH2-]C(=O)OC(CC#N)CC(=O)OC | 360.2 |
| carboxy | COC(=O)CC(OC(C)=O)C(=O)O | [CH2-]C(=O)OC(CC(=O)OC)C(=O)O | 353.1 |
| 4-fluorophenyl | COC(=O)CC(OC(C)=O)c1ccc(F)cc1 | [CH2-]C(=O)OC(CC(=O)OC)c1ccc(F)cc1 | 363.3 |